# Computed enthalpies of homolysis of Clc1nnn[nH]1 (isolated molecules, 298.15 K, machine-learned potential, ±0.4 kcal/mol)

| bond | radicals formed | enthalpy of homolysis (kcal/mol) |
| --- | --- | --- |
| N-H | ClC1=NN=N[N]1 + [H] | 106.1 |
| C-Cl | [Cl] + [c]1nnn[nH]1 | 100.0 |